Computed conformers (gas phase, atoms numbered as in the SMILES, hydrogens last, from a machine-learned potential, ±0.4 kJ/mol):

**C#C[C@@]1(Cl)OC[C@@H](C(=O)O)[C@@H]1C(=O)OC**

conformer,shape,ΔE (kJ/mol)
1,C6-C7-C8-O9 7°; C7-C8-O10-H20 -2°; C7-C11-C12-O13 16°; C11-C12-O14-C15 179°; hydrogen bond O10-H···O13 1.85 Å,0.00
2,C6-C7-C8-O9 110°; C7-C8-O10-H20 179°; C7-C11-C12-O13 2°; C11-C12-O14-C15 178°,0.33
3,C6-C7-C8-O9 -16°; C7-C8-O10-H20 178°; C7-C11-C12-O13 -4°; C11-C12-O14-C15 176°,3.18
4,C6-C7-C8-O9 107°; C7-C8-O10-H20 178°; C7-C11-C12-O13 -177°; C11-C12-O14-C15 179°,7.34

**C#C[C@@]1(Cl)OC[C@@H](C(=O)O)[C@H]1C(=O)OC**

conformer,shape,ΔE (kJ/mol)
1,C6-C7-C8-O9 146°; C7-C8-O10-H20 -178°; C7-C11-C12-O13 33°; C11-C12-O14-C15 -178°,0.00
2,C6-C7-C8-O9 -23°; C7-C8-O10-H20 178°; C7-C11-C12-O13 28°; C11-C12-O14-C15 -177°,0.12
3,C6-C7-C8-O9 -20°; C7-C8-O10-H20 178°; C7-C11-C12-O13 -146°; C11-C12-O14-C15 179°,3.15
4,C6-C7-C8-O9 143°; C7-C8-O10-H20 -177°; C7-C11-C12-O13 -144°; C11-C12-O14-C15 180°,5.05

**C#C[C@@]1(Cl)OC[C@H](C(=O)O)[C@@H]1C(=O)OC**

conformer,shape,ΔE (kJ/mol)
1,C6-C7-C8-O9 -145°; C7-C8-O10-H20 178°; C7-C11-C12-O13 -33°; C11-C12-O14-C15 178°,0.00
2,C6-C7-C8-O9 -124°; C7-C8-O10-H20 180°; C7-C11-C12-O13 -130°; C11-C12-O14-C15 -177°,3.62
3,C6-C7-C8-O9 22°; C7-C8-O10-H20 -178°; C7-C11-C12-O13 145°; C11-C12-O14-C15 -178°,5.39
4,C6-C7-C8-O9 13°; C7-C8-O10-H20 11°; C7-C11-C12-O13 10°; C11-C12-O14-C15 180°; hydrogen bond O10-H···O13 1.70 Å,5.66

**C#C[C@@]1(Cl)SCCc2[nH]c(Sc3cc(C#N)cc(NO)c3)nc21**

conformer,shape,ΔE (kJ/mol)
1,N9-C10-S11-C12 95°; C10-S11-C12-C13 -148°; C17-C18-N19-O20 -159°; C18-N19-O20-H33 -109°,0.00
2,N9-C10-S11-C12 99°; C10-S11-C12-C13 -149°; C17-C18-N19-O20 -29°; C18-N19-O20-H33 123°,0.96
3,N9-C10-S11-C12 109°; C10-S11-C12-C13 38°; C17-C18-N19-O20 -27°; C18-N19-O20-H33 123°,1.74
4,N9-C10-S11-C12 108°; C10-S11-C12-C13 39°; C17-C18-N19-O20 23°; C18-N19-O20-H33 -122°,1.83
5,N9-C10-S11-C12 155°; C10-S11-C12-C13 -37°; C17-C18-N19-O20 24°; C18-N19-O20-H33 -123°,7.82

**C#C[C@@]1(F)[C@@H](O)CCCO[C@]1(Cl)C#N**

conformer,shape,ΔE (kJ/mol)
1,C3-C5-O6-H17 -53°,0.00
2,C3-C5-O6-H17 -53°,5.90
3,C3-C5-O6-H17 -53°,11.22
4,C3-C5-O6-H17 66°; hydrogen bond O6-H···O10 2.20 Å,13.45
5,C3-C5-O6-H17 70°,15.56

**C#C[C@@]1(F)[C@H](O)CCCO[C@]1(Cl)C#N**

conformer,shape,ΔE (kJ/mol)
1,C3-C5-O6-H17 52°,0.00
2,C3-C5-O6-H17 -57°,5.09
3,C3-C5-O6-H17 -74°; hydrogen bond O6-H···O10 2.27 Å,7.02
4,C3-C5-O6-H17 -66°,12.70
5,C3-C5-O6-H17 -53°,15.51